Computed positions (Å), a relaxed molecule. Atoms in the order of the SMILES, hydrogens last

atom x y z
C1 2.559 -1.322 -0.499
C2 1.269 -1.164 -0.790
C3 0.248 -0.582 0.144
C4 -0.277 0.738 -0.441
C5 0.782 1.829 -0.478
C6 0.383 3.072 -1.240
C7 -0.826 3.313 -1.741
C8 1.162 2.266 0.922
O9 0.521 2.081 1.922
O10 2.335 2.935 0.929
C11 -0.888 -1.584 0.490
C12 -0.265 -2.875 1.021
C13 -1.753 -1.913 -0.726
C14 -1.774 -0.998 1.591
H15 3.256 -1.731 -1.217
H16 2.950 -1.050 0.474
H17 0.919 -1.444 -1.780
H18 0.750 -0.361 1.091
H19 -1.125 1.097 0.139
H20 -0.622 0.568 -1.462
H21 1.698 1.444 -0.935
H22 1.166 3.811 -1.358
H23 -1.643 2.613 -1.642
H24 -1.025 4.232 -2.273
H25 2.481 3.217 1.840
H26 0.340 -3.372 0.264
H27 -1.048 -3.564 1.341
H28 0.376 -2.671 1.881
H29 -2.526 -2.630 -0.446
H30 -1.167 -2.359 -1.530
H31 -2.252 -1.026 -1.117
H32 -1.175 -0.683 2.447
H33 -2.345 -0.138 1.248
H34 -2.485 -1.751 1.932

Bonds of each atom but hydrogen, with their lengths:
C1: C2 1.332, H15 1.081, H16 1.083
C2: C1 1.332, C3 1.501, H17 1.087
C3: C2 1.501, C4 1.536, C11 1.554, H18 1.094
C4: C3 1.536, C5 1.521, H19 1.088, H20 1.091
C5: C4 1.521, C6 1.512, C8 1.515, H21 1.094
C6: C5 1.512, C7 1.331, H22 1.083
C7: C6 1.331, H23 1.080, H24 1.080
C8: C5 1.515, O9 1.202, O10 1.350
O9: C8 1.202
O10: C8 1.350, H25 0.965
C11: C3 1.554, C12 1.529, C13 1.528, C14 1.530
C12: C11 1.529, H26 1.089, H27 1.091, H28 1.092
C13: C11 1.528, H29 1.091, H30 1.090, H31 1.090
C14: C11 1.530, H32 1.091, H33 1.088, H34 1.090

Double bonds: C1=C2, C6=C7, C8=O9

C3 [C@@H]: H18, C4, C11 clockwise seen from C2
C5 [C@@H]: H21, C6, C8 clockwise seen from C4

SMILES: C=C[C@@H](C[C@@H](C=C)C(=O)O)C(C)(C)C